## Calculated bond dissociation enthalpies (gas phase, 298.15 K, ±2 kJ/mol)

### CC(CF)N(C)C

bond,radicals formed,bond dissociation enthalpy (kJ/mol)
C-N,C[N]C(C)CF + methyl radical ([CH3]),319.6
C-N,C[CH]CF + C[N]C,321.7
C-C,methyl radical ([CH3]) + CN(C)[CH]CF,326.8
C-C,C[CH]N(C)C + [CH2]F,343.7
C-H,C[C](CF)N(C)C + hydrogen atom ([H]),372.8
C-H,[CH2]N(C)C(C)CF + hydrogen atom ([H]),381.4
C-H,CC([CH]F)N(C)C + hydrogen atom ([H]),414.7
C-H,[CH2]C(CF)N(C)C + hydrogen atom ([H]),424.3
C-F,[CH2]C(C)N(C)C + fluorine atom ([F]),468.8

### NCNS(=O)(=O)c1cccc(C2CC2)c1

bond,radicals formed,bond dissociation enthalpy (kJ/mol)
N-S,[NH]CN + O=[S](=O)c1cccc(C2CC2)c1,304.8
C-N,amino radical ([NH2]) + [CH2]NS(=O)(=O)c1cccc(C2CC2)c1,348.6
C-S,NCN[S](=O)=O + [c]1cccc(C2CC2)c1,349.4
C-N,[CH2]N + [NH]S(=O)(=O)c1cccc(C2CC2)c1,353.2
C-H,N[CH]NS(=O)(=O)c1cccc(C2CC2)c1 + hydrogen atom ([H]),379.1
C-H,NCNS(=O)(=O)c1cccc([C]2CC2)c1 + hydrogen atom ([H]),408.5
N-H,[NH]CNS(=O)(=O)c1cccc(C2CC2)c1 + hydrogen atom ([H]),426.6
N-H,NC[N]S(=O)(=O)c1cccc(C2CC2)c1 + hydrogen atom ([H]),431.2
C-H,NCNS(=O)(=O)c1cccc(C2[CH]C2)c1 + hydrogen atom ([H]),456.7
C-H,NCNS(=O)(=O)c1cc[c]c(C2CC2)c1 + hydrogen atom ([H]),471.1
C-H,NCNS(=O)(=O)c1c[c]cc(C2CC2)c1 + hydrogen atom ([H]),472.6
C-C,NCNS(=O)(=O)c1c[c]ccc1 + [CH]1CC1,474.1
C-H,NCNS(=O)(=O)c1[c]c(C2CC2)ccc1 + hydrogen atom ([H]),475.6
C-H,NCNS(=O)(=O)c1[c]ccc(C2CC2)c1 + hydrogen atom ([H]),479.7